**Electron affinities of radicals, computed (isolated molecules, 298.15 K, ±0.4 kcal/mol)**

radical	anion	electron affinity (kcal/mol)
N#C[C]1COC1=O	N#C[C-]1COC1=O	70.8